Calculated proton affinities (gas phase, 298.15 K, ±0.02 eV):

**O=C(O)CC(=O)C=CCCl**

ion formed: atom, proton affinity (eV)
- O=C(O)CC(=[OH+])C=CCCl: O, 9.062

**O=C(O)CC(=O)C=CC[N+](=O)[O-]**

- O=C(C=CC[N+](=O)[O-])CC(O)=[OH+]: O, 8.772
- O=C(O)CC(=[OH+])C=CC[N+](=O)[O-]: O, 8.609

**O=C(O)CC=CC(=O)CBr**

- O=C(O)CC=CC(=[OH+])CBr: O, 8.754